Distorted molecules: calculated positions (bohr), displacements from the relaxed shape (bohr), forces (hartree/bohr, ±0.00018) and work on the way back, half of force times distance (hartree); atoms in the order of the SMILES, hydrogens last

## COC(=O)/C=C/C(=O)OCc1ccco1

atom x y z dx dy dz Fx Fy Fz work
C1 -5.487 7.647 5.534 0.080 0.251 0.085 -0.0972 -0.1079 0.0110 0.0170
O2 -5.405 4.919 4.155 -0.229 -0.198 0.116 0.0343 0.0448 0.0100 0.0078
C3 -2.989 4.272 3.948 -0.206 -0.017 -0.094 0.0985 0.1006 0.0799 0.0148
O4 -0.984 5.576 4.967 0.089 0.240 -0.156 -0.1089 -0.0584 -0.0490 0.0080
C5 -2.483 2.091 2.592 0.068 0.160 0.043 -0.0314 -0.0933 -0.0571 0.0098
C6 -0.362 0.668 2.396 -0.029 -0.082 0.013 0.0298 0.0926 0.0395 0.0040
C7 -0.116 -1.391 0.742 -0.016 0.220 -0.152 0.0387 -0.0952 0.0015 0.0109
O8 -1.707 -2.591 -0.308 0.084 0.011 -0.040 -0.0124 0.0154 -0.0129 0.0002
O9 2.417 -2.692 0.974 0.148 -0.183 -0.047 -0.0609 0.1677 0.0737 0.0216
C10 2.743 -4.608 -0.396 0.025 0.161 0.053 0.0067 -0.1668 -0.0466 0.0146
C11 3.049 -4.130 -3.228 -0.126 0.054 -0.087 -0.0004 -0.0144 0.0758 0.0037
C12 1.449 -3.960 -5.122 -0.200 0.144 0.078 0.0629 0.0199 -0.0691 0.0076
C13 3.353 -3.205 -7.336 0.143 0.137 -0.066 -0.1639 -0.0288 -0.0178 0.0131
C14 5.487 -3.243 -6.337 -0.072 -0.229 -0.037 0.1713 0.0617 0.0460 0.0141
O15 5.464 -3.663 -3.748 -0.118 -0.143 0.037 0.0123 0.0029 -0.0312 0.0015
H16 -4.483 8.900 4.536 -0.020 -0.025 -0.104 0.0420 0.0426 -0.0308 -0.0006
H17 -7.637 7.828 5.326 -0.066 0.038 0.015 0.0354 0.0089 0.0087 0.0009
H18 -4.958 7.021 7.400 0.051 -0.102 -0.006 0.0060 0.0178 0.0039 0.0008
H19 -4.178 1.240 1.601 0.033 0.044 -0.013 0.0182 0.0131 0.0098 -0.0005
H20 1.333 1.594 3.332 0.007 0.114 0.009 -0.0176 -0.0238 -0.0126 0.0015
H21 0.977 -6.135 -0.175 -0.124 -0.117 0.086 0.0440 0.0326 -0.0049 0.0048
H22 4.606 -5.506 0.580 0.223 0.107 0.176 -0.0412 0.0086 -0.0370 0.0074
H23 -0.455 -4.357 -5.293 -0.111 0.148 -0.084 -0.0314 -0.0039 0.0011 -0.0014
H24 2.722 -2.941 -9.256 0.058 0.130 -0.048 0.0067 0.0038 0.0019 -0.0004
H25 7.352 -2.118 -6.899 0.017 0.345 0.211 -0.0416 -0.0404 0.0061 0.0067

Sum of the work: 0.1675 hartree. Energy above the relaxed shape: 0.1762 hartree

## C#CCC(=O)O[C@H](C)Cc1ccco1

atom x y z dx dy dz Fx Fy Fz work
C1 3.995 0.086 5.460 0.153 -0.139 0.026 0.0009 0.1678 -0.1202 0.0132
C2 4.025 2.315 3.963 0.038 0.408 0.053 -0.0248 -0.2765 0.2136 0.0512
C3 4.007 3.777 1.956 -0.194 -0.161 -0.098 0.1019 0.1389 -0.0303 0.0196
C4 2.979 3.414 -0.526 0.172 0.012 -0.133 -0.1792 -0.0663 0.2419 0.0319
O5 3.760 3.643 -2.369 0.029 -0.030 0.085 0.1587 0.0519 -0.3050 0.0114
O6 0.558 2.664 -0.192 0.124 -0.003 -0.235 -0.0382 0.0114 0.0333 0.0063
C7 -1.182 2.227 -2.304 -0.083 0.095 -0.143 0.0575 0.0415 0.0246 0.0022
C8 -3.758 2.407 -1.414 0.047 0.086 -0.133 -0.0129 -0.0061 0.0753 0.0056
C9 -0.402 -0.187 -3.114 -0.004 0.270 0.117 0.0097 -0.1432 -0.1108 0.0258
C10 -1.204 -2.546 -1.576 -0.208 0.053 -0.056 0.0454 0.0125 0.0306 0.0052
C11 0.142 -3.557 0.385 -0.115 0.162 -0.032 -0.0606 -0.0652 0.0116 0.0020
C12 -1.513 -5.800 1.449 -0.134 -0.150 0.071 -0.0104 0.1038 -0.0870 0.0102
C13 -3.705 -5.544 0.092 -0.206 0.010 0.143 0.1077 0.0553 -0.0122 0.0117
O14 -3.404 -3.800 -1.916 -0.094 -0.094 -0.088 -0.0052 0.0133 0.0179 0.0012
H15 3.665 -1.443 6.770 -0.034 -0.192 -0.012 0.0029 0.0115 -0.0011 0.0011
H16 3.489 5.745 2.672 0.066 0.069 -0.172 -0.0027 -0.0170 -0.0159 -0.0007
H17 6.211 4.163 1.685 0.043 -0.117 0.113 -0.0372 -0.0036 -0.0054 0.0009
H18 -0.755 3.580 -3.773 -0.086 0.019 -0.194 0.0004 0.0084 -0.0037 -0.0004
H19 -4.093 0.976 0.255 0.068 0.001 0.024 0.0049 0.0283 -0.0342 0.0002
H20 -4.850 1.914 -2.955 0.232 0.012 -0.115 -0.0337 -0.0093 -0.0276 0.0024
H21 -4.216 4.322 -0.728 -0.017 0.106 -0.142 0.0012 -0.0095 -0.0047 0.0002
H22 1.812 -0.486 -3.845 0.203 -0.028 -0.169 -0.0607 0.0156 0.0283 0.0088
H23 -1.526 -0.823 -5.015 -0.102 -0.111 -0.013 0.0245 0.0258 0.0320 0.0029
H24 1.994 -3.345 1.031 -0.113 -0.138 -0.061 0.0224 0.0160 0.0049 0.0025
H25 -1.227 -6.881 2.971 -0.208 0.056 0.062 0.0140 -0.0398 0.0525 0.0009
H26 -5.138 -6.551 -0.436 0.086 0.074 -0.372 -0.0864 -0.0655 -0.0083 0.0046

Sum of the work: 0.2209 hartree. Energy above the relaxed shape: 0.2322 hartree